**Reaction enthalpies from bond strengths, computed (gas phase, 298.15 K, bond dissociation enthalpies in kcal/mol, ±0.5 kcal/mol)**

CCC(C)C + bromine, BrBr → CCC(C)Br + bromomethane, CBr
Broken: C-C in CCC(C)C 87.9, Br-Br in bromine, BrBr 46.0
Formed: C-Br in CCC(C)Br 71.7, C-Br in bromomethane, CBr 70.2
ΔH = 133.9 - 141.9 = -8.0 kcal/mol

ethylcyclobutane, CCC1CCC1 + hydrogen peroxide, OO → CCC1CCC1O + water, O
Broken: C-H in ethylcyclobutane, CCC1CCC1 100.3, O-O in hydrogen peroxide, OO 50.1
Formed: C-O in CCC1CCC1O 98.2, H-O in water, O 118.6
ΔH = 150.4 - 216.8 = -66.4 kcal/mol

CCCC(C)=O + bromine, BrBr → CCCC(=O)CBr + hydrogen bromide, Br
Broken: C-H in CCCC(C)=O 96.4, Br-Br in bromine, BrBr 46.0
Formed: C-Br in CCCC(=O)CBr 62.9, H-Br in hydrogen bromide, Br 87.2
ΔH = 142.4 - 150.1 = -7.7 kcal/mol

CCCC(F)(F)F + hydrogen chloride, Cl → chloromethane, CCl + CCC(F)(F)F
Broken: C-C in CCCC(F)(F)F 90.7, Cl-H in hydrogen chloride, Cl 103.0
Formed: C-Cl in chloromethane, CCl 83.6, C-H in CCC(F)(F)F 102.9
ΔH = 193.7 - 186.5 = 7.2 kcal/mol

CCCC1CCC1 + water, O → methanol, CO + ethylcyclobutane, CCC1CCC1
Broken: C-C in CCCC1CCC1 89.4, O-H in water, O 118.6
Formed: C-O in methanol, CO 91.8, C-H in ethylcyclobutane, CCC1CCC1 101.4
ΔH = 208.0 - 193.2 = 14.8 kcal/mol

CCCC=O + ammonia, N → formamide, NC=O + propane, CCC
Broken: C-C in CCCC=O 83.7, N-H in ammonia, N 107.2
Formed: C-N in formamide, NC=O 99.4, C-H in propane, CCC 101.4
ΔH = 190.9 - 200.8 = -9.9 kcal/mol

CCCCC#N + hydrogen chloride, Cl → CCCCl + acetonitrile, CC#N
Broken: C-C in CCCCC#N 83.5, Cl-H in hydrogen chloride, Cl 103.0
Formed: C-Cl in CCCCl 85.1, C-H in acetonitrile, CC#N 96.3
ΔH = 186.5 - 181.4 = 5.1 kcal/mol

CCCCC(=O)O + chloromethane, CCl → CC(C)CCC(=O)O + hydrogen chloride, Cl
Broken: C-H in CCCCC(=O)O 98.9, C-Cl in chloromethane, CCl 83.6
Formed: C-C in CC(C)CCC(=O)O 88.1, H-Cl in hydrogen chloride, Cl 103.0
ΔH = 182.5 - 191.1 = -8.6 kcal/mol

CCCCC(C)(C)C + ammonia, N → CC(C)(C)CCCCN + hydrogen, [H][H]
Broken: C-H in CCCCC(C)(C)C 101.3, N-H in ammonia, N 107.2
Formed: C-N in CC(C)(C)CCCCN 85.1, H-H in hydrogen, [H][H] 104.1
ΔH = 208.5 - 189.2 = 19.3 kcal/mol

CCCCC(C)=O + hydrogen sulfide, S → CCCCC(=O)CS + hydrogen, [H][H]
Broken: C-H in CCCCC(C)=O 96.6, S-H in hydrogen sulfide, S 90.9
Formed: C-S in CCCCC(=O)CS 68.9, H-H in hydrogen, [H][H] 104.1
ΔH = 187.5 - 173.0 = 14.5 kcal/mol

CCCCCC(=O)O + hydrogen chloride, Cl → O=C(O)CCl + butane, CCCC
Broken: C-C in CCCCCC(=O)O 85.9, Cl-H in hydrogen chloride, Cl 103.0
Formed: C-Cl in O=C(O)CCl 75.9, C-H in butane, CCCC 101.3
ΔH = 188.9 - 177.2 = 11.7 kcal/mol